# Vibrations of CC(=O)N[N@]1C[C@@H]1C1CC1, C7H12N2O, computed (isolated molecules, harmonic)

Vibrational wavenumbers, cm⁻¹: 31, 69, 78, 125, 136, 204, 269, 302, 392, 472, 502, 526, 555, 592, 607, 738, 801, 816, 847, 860, 893, 934, 964, 1030, 1048, 1058, 1061, 1068, 1089, 1110, 1129, 1146, 1178, 1195, 1206, 1235, 1294, 1356, 1394, 1414, 1435, 1465, 1473, 1478, 1487, 1508, 1521, 1757, 3064, 3134, 3139, 3144, 3150, 3153, 3158, 3177, 3229, 3237, 3249, 3548
Zero-point energy: 491.8 kJ/mol
Entropy at 298.15 K (vibrations below 60 cm^-1 counted as 60): 422.0 J/(mol K)
Rotational constants (GHz): 2.590, 0.799, 0.686